# Tautomeric equilibria (computed, gas phase, 298.15 K, ±0.3 to 0.7 kcal/mol)

tautomer A: tautomer B; ΔH (A to B) (kcal/mol); ΔG (A to B) (kcal/mol)
CC(C)COC(=O)CBr: CC(C)COC(O)=CBr; 23.1; 23.2
COC(C=O)C=COC(F)(F)F: COC(C=COC(F)(F)F)=CO; 0.6; 1.2
C[Si](C)(C)NC(=O)c1ncc(Cl)o1: C[Si](C)(C)N=C(O)c1ncc(Cl)o1; 16.0; 15.9
O=C(O)C1CCCCC1C1CC1: OC(O)=C1CCCCC1C1CC1; 26.2; 26.4
CC(C)c1cccc(C=CCC(=O)O)c1: CC(C)c1cccc(C=CC=C(O)O)c1; 19.5; 19.3
O=C(O)Cc1cccnc1F: OC(O)=Cc1cccnc1F; 20.0; 20.5
Nc1cnc[nH]1: Nc1c[nH]cn1; -2.4; -1.8
CCC1CC(C(C)=O)CCC1=O: CCC1=C(O)CCC(C(C)=O)C1; 8.8; 8.4
CCC1CC(C(C)=O)CCC1=O: C=C(O)C1CCC(O)=C(CC)C1; 19.9; 20.2
CCC1CC(C(C)=O)CCC1=O: CCC1CC(=C(C)O)CCC1=O; 10.9; 10.8
CCC1CC(C(C)=O)CCC1=O: C=C(O)C1CCC(=O)C(CC)C1; 10.8; 11.4